Heats of reaction (computed, gas phase, 298.15 K, machine-learned potential, ±0.6 kcal/mol):

reaction: heat of reaction (kcal/mol), Gibbs energy of reaction (kcal/mol)
C#CC=CCC(C)=O + O (water) = C#CCC(O)CC(C)=O: -11.6, -0.1
C#CC=CCC(C)=O + CO (methanol) = C#CC=CCC(C)(O)OC: -9.8, 3.6
C#CC=CCC(C)=O + CN (methylamine) = C#CC=CCC(C)=NC + O (water): -0.6, 0.4
C#CC=CCC(C)=O + C (methane) = C#CC=CC + CC(C)=O (acetone): 1.7, -0.7